Computed enthalpies of homolysis (gas phase, 298.15 K, ±2 kJ/mol)

CC(=O)Oc1cccc(NCF)c1:

| bond | radicals formed | enthalpy of homolysis (kJ/mol) |
| --- | --- | --- |
| C-O | acetyl radical, C[C]=O + [O]c1cccc(NCF)c1 | 318 |
| C-N | CC(=O)Oc1cccc([NH])c1 + [CH2]F | 340 |
| N-H | CC(=O)Oc1cccc([N]CF)c1 + hydrogen atom, [H] | 387 |
| C-C | methyl radical, [CH3] + O=[C]Oc1cccc(NCF)c1 | 390 |
| C-H | [CH2]C(=O)Oc1cccc(NCF)c1 + hydrogen atom, [H] | 412 |
| C-H | CC(=O)Oc1cccc(N[CH]F)c1 + hydrogen atom, [H] | 414 |
| C-O | CC([O])=O + FCNc1c[c]ccc1 | 419 |
| C-N | CC(=O)Oc1c[c]ccc1 + [NH]CF | 429 |
| C-F | [CH2]Nc1cccc(OC(C)=O)c1 + fluorine atom, [F] | 458 |
| C-H | CC(=O)Oc1c[c]cc(NCF)c1 + hydrogen atom, [H] | 473 |
| C-H | CC(=O)Oc1[c]c(NCF)ccc1 + hydrogen atom, [H] | 474 |
| C-H | CC(=O)Oc1cc[c]c(NCF)c1 + hydrogen atom, [H] | 477 |
| C-H | CC(=O)Oc1[c]ccc(NCF)c1 + hydrogen atom, [H] | 484 |

CC(=O)Oc1cccc(NCN(C)C)c1:

| bond | radicals formed | enthalpy of homolysis (kJ/mol) |
| --- | --- | --- |
| C-N | CC(=O)Oc1cccc([NH])c1 + [CH2]N(C)C | 287 |
| C-N | [CH2]Nc1cccc(OC(C)=O)c1 + C[N]C | 310 |
| C-O | acetyl radical, C[C]=O + CN(C)CNc1cccc([O])c1 | 316 |
| C-N | C[N]CNc1cccc(OC(C)=O)c1 + methyl radical, [CH3] | 335 |
| N-H | CC(=O)Oc1cccc([N]CN(C)C)c1 + hydrogen atom, [H] | 376 |
| C-H | CC(=O)Oc1cccc(N[CH]N(C)C)c1 + hydrogen atom, [H] | 382 |
| C-H | [CH2]N(C)CNc1cccc(OC(C)=O)c1 + hydrogen atom, [H] | 386 |
| C-C | methyl radical, [CH3] + CN(C)CNc1cccc(O[C]=O)c1 | 387 |
| C-H | [CH2]C(=O)Oc1cccc(NCN(C)C)c1 + hydrogen atom, [H] | 412 |
| C-O | CC([O])=O + CN(C)CNc1c[c]ccc1 | 420 |
| C-N | CC(=O)Oc1c[c]ccc1 + CN(C)C[NH] | 427 |
| C-H | CC(=O)Oc1c[c]cc(NCN(C)C)c1 + hydrogen atom, [H] | 471 |
| C-H | CC(=O)Oc1[c]c(NCN(C)C)ccc1 + hydrogen atom, [H] | 473 |
| C-H | CC(=O)Oc1cc[c]c(NCN(C)C)c1 + hydrogen atom, [H] | 475 |
| C-H | CC(=O)Oc1[c]ccc(NCN(C)C)c1 + hydrogen atom, [H] | 481 |

CC(=O)c1cccc(NCC(N)=O)c1:

| bond | radicals formed | enthalpy of homolysis (kJ/mol) |
| --- | --- | --- |
| C-N | CC(=O)c1cccc([NH])c1 + [CH2]C(N)=O | 302 |
| C-C | [CH2]Nc1cccc(C(C)=O)c1 + N[C]=O | 335 |
| C-C | methyl radical, [CH3] + NC(=O)CNc1cccc([C]=O)c1 | 357 |
| C-H | CC(=O)c1cccc(N[CH]C(N)=O)c1 + hydrogen atom, [H] | 362 |
| N-H | CC(=O)c1cccc([N]CC(N)=O)c1 + hydrogen atom, [H] | 372 |
| C-H | [CH2]C(=O)c1cccc(NCC(N)=O)c1 + hydrogen atom, [H] | 404 |
| C-C | acetyl radical, C[C]=O + NC(=O)CNc1c[c]ccc1 | 411 |
| C-N | CC(=O)c1c[c]ccc1 + [NH]CC(N)=O | 421 |
| C-N | CC(=O)c1cccc(NC[C]=O)c1 + amino radical, [NH2] | 425 |
| C-H | CC(=O)c1[c]c(NCC(N)=O)ccc1 + hydrogen atom, [H] | 470 |
| C-H | CC(=O)c1c[c]cc(NCC(N)=O)c1 + hydrogen atom, [H] | 472 |
| C-H | CC(=O)c1[c]ccc(NCC(N)=O)c1 + hydrogen atom, [H] | 473 |
| C-H | CC(=O)c1cc[c]c(NCC(N)=O)c1 + hydrogen atom, [H] | 475 |
| N-H | CC(=O)c1cccc(NCC([NH])=O)c1 + hydrogen atom, [H] | 480 |

CC(=O)c1cccc(NCC2CC2)c1:

| bond | radicals formed | enthalpy of homolysis (kJ/mol) |
| --- | --- | --- |
| C-N | CC(=O)c1cccc([NH])c1 + [CH2]C1CC1 | 301 |
| C-C | methyl radical, [CH3] + O=[C]c1cccc(NCC2CC2)c1 | 355 |
| N-H | CC(=O)c1cccc([N]CC2CC2)c1 + hydrogen atom, [H] | 376 |
| C-H | CC(=O)c1cccc(N[CH]C2CC2)c1 + hydrogen atom, [H] | 379 |
| C-C | [CH2]Nc1cccc(C(C)=O)c1 + [CH]1CC1 | 379 |
| C-H | [CH2]C(=O)c1cccc(NCC2CC2)c1 + hydrogen atom, [H] | 404 |
| C-C | acetyl radical, C[C]=O + [c]1cccc(NCC2CC2)c1 | 411 |
| C-N | CC(=O)c1c[c]ccc1 + [NH]CC1CC1 | 426 |
| C-H | CC(=O)c1cccc(NC[C]2CC2)c1 + hydrogen atom, [H] | 449 |
| C-H | CC(=O)c1cccc(NCC2[CH]C2)c1 + hydrogen atom, [H] | 456 |
| C-H | CC(=O)c1c[c]cc(NCC2CC2)c1 + hydrogen atom, [H] | 471 |
| C-H | CC(=O)c1[c]c(NCC2CC2)ccc1 + hydrogen atom, [H] | 471 |
| C-H | CC(=O)c1cc[c]c(NCC2CC2)c1 + hydrogen atom, [H] | 472 |
| C-H | CC(=O)c1[c]ccc(NCC2CC2)c1 + hydrogen atom, [H] | 472 |